# Proton affinities (computed, gas phase, 298.15 K, ±0.5 kcal/mol)

## COC1CC(C(F)(F)F)CO1

ion formed,atom,proton affinity (kcal/mol)
C[OH+]C1CC(C(F)(F)F)CO1,O,196.1

## NC(=O)CC(=O)c1cccc(N)c1

ion formed,atom,proton affinity (kcal/mol)
NC(=O)CC(=[OH+])c1cccc(N)c1,O,221.7
NC(=[OH+])CC(=O)c1cccc(N)c1,O,221.5
NC(=O)CC(=O)c1cccc([NH3+])c1,N,210.2

## CC(=O)NCNC(=O)OCN

ion formed,atom,proton affinity (kcal/mol)
CC(=O)NCNC(=O)OC[NH3+],N,226.7
CC(=O)NCNC(=[OH+])OCN,O,225.7
CC(=[OH+])NCNC(=O)OCN,O,213.9

## methoxycarbonylacetylene (C#CC(=O)OC)

ion formed,atom,proton affinity (kcal/mol)
C#CC(=[OH+])OC,O,191.9
C#CC(=O)[OH+]C,O,171.7

## Cc1nnc(CC=Nc2ccc3cccc([N+](=O)[O-])c3c2)[nH]1

ion formed,atom,proton affinity (kcal/mol)
Cc1[nH]c(CC=Nc2ccc3cccc([N+](=O)[O-])c3c2)n[nH+]1,N,236.1
Cc1n[nH+]c(CC=Nc2ccc3cccc([N+](=O)[O-])c3c2)[nH]1,N,234.0
Cc1nnc(CC=[NH+]c2ccc3cccc([N+](=O)[O-])c3c2)[nH]1,N,230.8

## ON=CNc1cocn1

ion formed,atom,proton affinity (kcal/mol)
O[NH+]=CNc1cocn1,N,218.0
ON=CNc1coc[nH+]1,N,212.6